Conformers, calculated (isolated molecules, atoms numbered as in the SMILES, hydrogens last, machine-learned potential, ±0.4 kJ/mol):

C/N=C(/Cc1ccncc1)[S@](C)=O:

conformer	shape	ΔE (kJ/mol)
1	N2-C3-C4-C5 100°; C3-C4-C5-C6 -72°; N2-C3-S11-C12 -82°	0.0
2	N2-C3-C4-C5 -84°; C3-C4-C5-C6 -93°; N2-C3-S11-C12 -82°	4.7
3	N2-C3-C4-C5 -87°; C3-C4-C5-C6 79°; N2-C3-S11-C12 -81°	4.7

C/N=C(\Cc1ccncc1)[S@](C)=O:

conformer	shape	ΔE (kJ/mol)
1	N2-C3-C4-C5 87°; C3-C4-C5-C6 81°; N2-C3-S11-C12 -67°	0.0
2	N2-C3-C4-C5 92°; C3-C4-C5-C6 -87°; N2-C3-S11-C12 -73°	0.0
3	N2-C3-C4-C5 -85°; C3-C4-C5-C6 -80°; N2-C3-S11-C12 -66°	2.0
4	N2-C3-C4-C5 -78°; C3-C4-C5-C6 -74°; N2-C3-S11-C12 -84°	2.2

C/N=C(/Cc1ccncc1)[Si](C)(C)C:

conformer	shape	ΔE (kJ/mol)
1	N2-C3-C4-C5 107°; C3-C4-C5-C6 -44°; N2-C3-Si11-C12 -70°	0.0
2	N2-C3-C4-C5 -108°; C3-C4-C5-C6 41°; N2-C3-Si11-C12 -176°	0.1

C/N=C(\Cc1ccncc1)[Si](C)(C)C:

conformer	shape	ΔE (kJ/mol)
1	N2-C3-C4-C5 106°; C3-C4-C5-C6 -43°; N2-C3-Si11-C12 48°	0.0
2	N2-C3-C4-C5 -111°; C3-C4-C5-C6 -130°; N2-C3-Si11-C12 -153°	0.1
3	N2-C3-C4-C5 -73°; C3-C4-C5-C6 -6°; N2-C3-Si11-C12 -121°	2.3
4	N2-C3-C4-C5 64°; C3-C4-C5-C6 36°; N2-C3-Si11-C12 122°	2.4
5	N2-C3-C4-C5 -77°; C3-C4-C5-C6 -65°; N2-C3-Si11-C12 -173°	4.6

C/N=C(/Cc1ccncc1)c1ccc(C#N)cc1:

conformer	shape	ΔE (kJ/mol)
1	N2-C3-C4-C5 -112°; C3-C4-C5-C6 -103°; N2-C3-C11-C12 -109°	0.0
2	N2-C3-C4-C5 -108°; C3-C4-C5-C6 -113°; N2-C3-C11-C12 -82°	0.4

C/N=C(\Cc1ccncc1)c1ccc(C#N)cc1:

conformer	shape	ΔE (kJ/mol)
1	N2-C3-C4-C5 -96°; C3-C4-C5-C6 23°; N2-C3-C11-C12 166°	0.0
2	N2-C3-C4-C5 -97°; C3-C4-C5-C6 -153°; N2-C3-C11-C12 -14°	0.2